Computed reaction enthalpies from bond strengths (isolated molecules, 298.15 K, bond dissociation enthalpies in kJ/mol, from a machine-learned potential, ±2 kJ/mol):

CC(=O)Oc1ccc(O)cc1 + CCl → Cc1ccc(O)cc1 + CC(=O)OCl: ΔH 138.3 kJ/mol
  broken: C-O in CC(=O)Oc1ccc(O)cc1 419.1, C-Cl in CCl 349.7
  formed: C-C in Cc1ccc(O)cc1 433.8, O-Cl in CC(=O)OCl 196.7